# Proton affinities (computed, isolated molecules, 298.15 K, from a machine-learned potential, ±0.02 eV)

## C[Si](C)(C)C(Cl)CCC1CO1

ion formed: atom; proton affinity (eV)
- C[Si](C)(C)C(Cl)CCC1C[OH+]1: O; 8.847

## C[Si](C)(C)C(Cl)CCS

- C[Si](C)(C)C(Cl)CC[SH2+]: S; 8.420

## C[Si](C)(C)CCC(Cl)C1CO1

- C[Si](C)(C)CCC(Cl)C1C[OH+]1: O; 8.423

## C[Si](C)(C)CCC(Cl)CCO

- C[Si](C)(C)CCC(Cl)CC[OH2+]: O; 8.576

## Cc1ccc(C(Cl)CCB(O)O)cc1

- Cc1ccc(C(Cl)CCB(O)[OH2+])cc1: O; 8.470